Reaction enthalpies from bond strengths (calculated, gas phase, 298.15 K, bond dissociation enthalpies in kJ/mol, from a machine-learned potential, ±3 kJ/mol):

CC(C)(C)COc1cccc(C(C)(C)C)c1 + Br (hydrogen bromide) → CBr (bromomethane) + CC(C)c1cccc(OCC(C)(C)C)c1: ΔH 25.7 kJ/mol
  broken: C-C in CC(C)(C)COc1cccc(C(C)(C)C)c1 319.5, Br-H in Br (hydrogen bromide) 364.7
  formed: C-Br in CBr (bromomethane) 293.5, C-H in CC(C)c1cccc(OCC(C)(C)C)c1 365.0